Conformers (computed, isolated molecules, atoms numbered as in the SMILES, hydrogens last, from a machine-learned potential, ±0.4 kJ/mol)

**CC(C)(C)c1cccc(NC(=O)CS(C)(=O)=O)c1**

conformer	shape	ΔE (kJ/mol)
1	C1-C2-C5-C6 -121°; C8-C9-N10-C11 -170°; C9-N10-C11-O12 -3°; N10-C11-C13-S14 -52°; C11-C13-S14-C15 -55°; hydrogen bond N10-H···O17 2.04 Å	0.0
2	C1-C2-C5-C6 2°; C8-C9-N10-C11 -8°; C9-N10-C11-O12 2°; N10-C11-C13-S14 52°; C11-C13-S14-C15 55°; hydrogen bond N10-H···O16 2.04 Å	1.3

**CC(C)CC(=O)Nc1cccc(Br)c1**

conformer	shape	ΔE (kJ/mol)
1	C1-C2-C4-C5 -63°; C2-C4-C5-O6 -51°; C4-C5-N7-C8 180°; C5-N7-C8-C9 0°	0.0
2	C1-C2-C4-C5 -173°; C2-C4-C5-O6 54°; C4-C5-N7-C8 179°; C5-N7-C8-C9 2°	0.0
3	C1-C2-C4-C5 174°; C2-C4-C5-O6 -51°; C4-C5-N7-C8 -179°; C5-N7-C8-C9 -179°	0.6
4	C1-C2-C4-C5 178°; C2-C4-C5-O6 102°; C4-C5-N7-C8 177°; C5-N7-C8-C9 3°	3.1
5	C1-C2-C4-C5 -58°; C2-C4-C5-O6 105°; C4-C5-N7-C8 176°; C5-N7-C8-C9 -177°	3.7

**CC(C)CC(=O)Nc1cccc(C(F)(F)F)c1**

conformer	shape	ΔE (kJ/mol)
1	C1-C2-C4-C5 173°; C2-C4-C5-O6 -51°; C4-C5-N7-C8 179°; C5-N7-C8-C9 0°; C11-C12-C13-F14 84°	0.0
2	C1-C2-C4-C5 61°; C2-C4-C5-O6 59°; C4-C5-N7-C8 179°; C5-N7-C8-C9 3°; C11-C12-C13-F14 90°	0.2
3	C1-C2-C4-C5 -174°; C2-C4-C5-O6 54°; C4-C5-N7-C8 180°; C5-N7-C8-C9 179°; C11-C12-C13-F14 -125°	1.3
4	C1-C2-C4-C5 179°; C2-C4-C5-O6 102°; C4-C5-N7-C8 177°; C5-N7-C8-C9 3°; C11-C12-C13-F14 92°	3.1

**CC(C)CC(=O)Nc1cccc(C(N)=O)c1**

conformer	shape	ΔE (kJ/mol)
1	C1-C2-C4-C5 -175°; C2-C4-C5-O6 57°; C4-C5-N7-C8 177°; C5-N7-C8-C9 -168°; C11-C12-C13-N14 165°	0.0
2	C1-C2-C4-C5 -173°; C2-C4-C5-O6 50°; C4-C5-N7-C8 -180°; C5-N7-C8-C9 2°; C11-C12-C13-N14 -17°	0.5
3	C1-C2-C4-C5 -171°; C2-C4-C5-O6 34°; C4-C5-N7-C8 -173°; C5-N7-C8-C9 162°; C11-C12-C13-N14 -165°	0.6
4	C1-C2-C4-C5 -58°; C2-C4-C5-O6 102°; C4-C5-N7-C8 176°; C5-N7-C8-C9 1°; C11-C12-C13-N14 17°	3.5
5	C1-C2-C4-C5 59°; C2-C4-C5-O6 -101°; C4-C5-N7-C8 -177°; C5-N7-C8-C9 -4°; C11-C12-C13-N14 16°	3.6

**CC(C)CC(=O)Nc1cccc(C2CC2)c1**

conformer	shape	ΔE (kJ/mol)
1	C1-C2-C4-C5 -64°; C2-C4-C5-O6 -50°; C4-C5-N7-C8 179°; C5-N7-C8-C9 -180°; C11-C12-C13-C14 35°	0.0
2	C1-C2-C4-C5 63°; C2-C4-C5-O6 47°; C4-C5-N7-C8 -179°; C5-N7-C8-C9 0°; C11-C12-C13-C14 -36°	0.7
3	C1-C2-C4-C5 65°; C2-C4-C5-O6 38°; C4-C5-N7-C8 -176°; C5-N7-C8-C9 -3°; C11-C12-C13-C14 58°	4.7
4	C1-C2-C4-C5 173°; C2-C4-C5-O6 -45°; C4-C5-N7-C8 178°; C5-N7-C8-C9 -177°; C11-C12-C13-C14 -134°	4.8
5	C1-C2-C4-C5 -69°; C2-C4-C5-O6 71°; C4-C5-N7-C8 178°; C5-N7-C8-C9 -4°; C11-C12-C13-C14 -34°	5.7

**CC(C)CC(=O)Nc1cccc(C=O)c1**

conformer	shape	ΔE (kJ/mol)
1	C1-C2-C4-C5 173°; C2-C4-C5-O6 -52°; C4-C5-N7-C8 180°; C5-N7-C8-C9 0°; C11-C12-C13-O14 -180°	0.0
2	C1-C2-C4-C5 -175°; C2-C4-C5-O6 55°; C4-C5-N7-C8 179°; C5-N7-C8-C9 -179°; C11-C12-C13-O14 0°	1.8
3	C1-C2-C4-C5 -58°; C2-C4-C5-O6 103°; C4-C5-N7-C8 176°; C5-N7-C8-C9 3°; C11-C12-C13-O14 -180°	3.0
4	C1-C2-C4-C5 63°; C2-C4-C5-O6 53°; C4-C5-N7-C8 179°; C5-N7-C8-C9 -2°; C11-C12-C13-O14 0°	3.4
5	C1-C2-C4-C5 180°; C2-C4-C5-O6 104°; C4-C5-N7-C8 176°; C5-N7-C8-C9 -176°; C11-C12-C13-O14 0°	4.9